**Calculated isomers (gas phase, 298.15 K)**

C10H10FN (±0.5 kcal/mol)

isomer: ΔH relative to the lowest isomer listed (kcal/mol)
Nc1ccc(CC#CCF)cc1: 25.2
FCCC=C=Cc1ccncc1: 24.9
FCC1=C[C@@H](c2ccncc2)C1: 24.3
C=C[C@@H]1N[C@@H]1c1ccc(F)cc1: 22.6
NCC=C=Cc1ccc(F)cc1: 22.4
NCCC#Cc1ccc(F)cc1: 22.3
FC[C@@H]1C=C(c2ccncc2)C1: 19.7
Nc1ccc(C=C=CCF)cc1: 19.3
Nc1ccc([C@@H]2C=C(F)C2)cc1: 15.1
Fc1ccc(N2C=CCC2)cc1: 3.0
C=C(F)/C=C/c1ccc(N)cc1: 0.5
FC1=CCC[C@@H]1c1ccncc1: 0.0

C6H7F3N2O3S (±0.7 kcal/mol)

COc1cnn(C(F)(F)F)c1S(C)(=O)=O: 23.6
CCO[C@@H](Oc1nncs1)OC(F)(F)F: 2.7
NS(=O)(=O)COc1cccn1C(F)(F)F: 0.0

C15H18F3N5O (±1 kcal/mol)

C#C[C@@H]1CC[C@@](NC)(C(=O)N(c2cnncc2C)C(F)(F)F)NC1: 58.2
Cc1c(Cn2ncnn2)ccc(NC[C@@H]2CCCO2)c1C(F)(F)F: 26.3
Nc1ccnc2cn(/C=C/[C@@H]3CNCC[C@]3(N)OC(F)(F)F)cc12: 0.0

C6H10O3 (±0.4 kcal/mol)

C#CC[C@@](O)(CO)OC: 48.3
CC#C[C@@](O)(CO)OC: 46.8
C#CCCC(O)(O)OC: 37.2
CCC(=O)[C@@H](O)[C@@H]1CO1: 29.2
C=CCC(=O)[C@@H](O)OC: 25.5
O=C(CC1CC1)C(O)O: 21.2
C=C(C)[C@@H](O)C(=O)CO: 17.0
CCC(=O)[C@@H](O)C(C)=O: 0.0